Loss of hydrogen from the alcohol by substituent (calculated, gas phase, 298.15 K, from a machine-learned potential, ±0.02 eV)

substituent	molecule	product	reaction enthalpy (eV)
amino	CC(=O)CCC(N)O	CC(=O)CCC(N)=O + [H][H]	0.008
hydroxy	CC(=O)CCC(O)O	CC(=O)CCC(=O)O + [H][H]	0.113
cyclopropyl	CC(=O)CCC(O)C1CC1	CC(=O)CCC(=O)C1CC1 + [H][H]	0.452
methyl	CC(=O)CCC(C)O	CC(=O)CCC(C)=O + [H][H]	0.534
trimethylsilyl	CC(=O)CCC(O)[Si](C)(C)C	CC(=O)CCC(=O)[Si](C)(C)C + [H][H]	0.682
H	CC(=O)CCCO	CC(=O)CCC=O + [H][H]	0.716